Enthalpies of homolysis of Cc1ncccc1Cc1ccccc1 (computed, gas phase, 298.15 K, ±0.6 kcal/mol)

bond,radicals formed,enthalpy of homolysis (kcal/mol)
C-H,Cc1nc[c]cc1Cc1ccccc1 + [H],113.2
C-H,Cc1ncccc1Cc1cc[c]cc1 + [H],113.0
C-H,Cc1ncccc1Cc1[c]cccc1 + [H],112.6
C-H,Cc1ncccc1Cc1c[c]ccc1 + [H],112.5
C-H,Cc1ncc[c]c1Cc1ccccc1 + [H],111.8
C-H,Cc1n[c]ccc1Cc1ccccc1 + [H],107.3
C-C,[CH3] + [c]1ncccc1Cc1ccccc1,99.5
C-H,[CH2]c1ncccc1Cc1ccccc1 + [H],91.2
C-C,Cc1[c]cccn1 + [CH2]c1ccccc1,91.0
C-C,[CH2]c1cccnc1C + [c]1ccccc1,90.8
C-H,Cc1ncccc1[CH]c1ccccc1 + [H],83.7